**Enthalpies of isomers (calculated, isolated molecules, 298.15 K, ±1 kJ/mol)**

C8H17F3N3OP:

isomer: relative enthalpy (kJ/mol)
- CN(C)[C@@H]1NC[C@@H](OC(F)(F)F)N1P(C)C: 0.0
- CN(C)[C@@H]1NC[C@H](OC(F)(F)F)N1P(C)C: 3.1

C8H8ClNO:

- Cl/C=N\COc1ccccc1: 0.0
- Cl/C=N/COc1ccccc1: 0.9